# Heats of reaction (computed, gas phase, 298.15 K, ±0.7 kcal/mol)

reaction	ΔH (kcal/mol)	ΔG (kcal/mol)
CC(C)C(Cl)C(=O)N(C)CBr + hydrogen chloride, Cl ⇌ CC(C)CC(=O)N(C)CBr + chlorine, ClCl	27.5	26.8
CC(C)CC(=O)N(C)CC(N)=O ⇌ CC(C)CC(=O)N(C)CC#N + water, O	22.4	10.7